**Computed electron affinities of radicals (isolated molecules, 298.15 K, ±0.5 kcal/mol)**

| radical | anion | electron affinity (kcal/mol) |
| --- | --- | --- |
| [C]#CC1CC(Br)C(=O)O1 | [C-]#CC1CC(Br)C(=O)O1 | 86.9 |
| C#CC1C[C](Br)C(=O)O1 | C#CC1C[C-](Br)C(=O)O1 | 52.3 |
| [C]#CC1CC(Br)OC1=O | [C-]#CC1CC(Br)OC1=O | 82.6 |
| C#C[C]1CC(Br)OC1=O | C#C[C-]1CC(Br)OC1=O | 59.1 |